Calculated isomers (isolated molecules, 298.15 K)

**C9H10ClNS (±0.2 kcal/mol)**

| isomer | enthalpy above the lowest of these (kcal/mol) |
| --- | --- |
| CS/C=N/Cc1ccc(Cl)cc1 | 0.0 |
| CS/C=N\Cc1ccc(Cl)cc1 | 1.3 |

**C11H15NO2 (±0.6 kcal/mol)**

| isomer | enthalpy above the lowest of these (kcal/mol) |
| --- | --- |
| CC(C)c1cccc(OCC(N)=O)c1 | 7.2 |
| NC[C@@H](CC(=O)O)Cc1ccccc1 | 1.0 |
| CCOC(=O)NCCc1ccccc1 | 0.0 |
| CO/C(CCO)=N/Cc1ccccc1 | 33.6 |

**C12H14O2 (±0.2 kcal/mol)**

| isomer | enthalpy above the lowest of these (kcal/mol) |
| --- | --- |
| CC(=O)CC/C=C/Oc1ccccc1 | 0.0 |
| CC(=O)CC/C=C\Oc1ccccc1 | 0.0 |

**C5H8ClNO (±0.18 kcal/mol)**

| isomer | enthalpy above the lowest of these (kcal/mol) |
| --- | --- |
| C=CCC/C(Cl)=N/O | 0.0 |
| C=CCC/C(Cl)=N\O | 2.3 |